Geometry of CS(=O)(=O)[C@@H]1C[C@@H](NC(=O)Nc2cnno2)CN1C(F)(F)F, C9H12F3N5O4S, calculated (gas phase, Å, at the energy minimum)

34
C9H12F3N5O4S
H -4.60 -1.88 -0.17
H 2.38 -0.12 0.53
N 1.62 0.35 0.07
C 1.82 1.61 -0.39
C -0.62 0.56 1.19
O -1.29 -2.82 0.47
C 4.28 1.23 -0.44
N 5.89 -0.25 -0.48
H -4.04 -3.43 0.51
C -1.95 -0.48 -0.53
C -3.84 -2.36 0.43
F -2.94 1.61 2.19
O 5.43 1.88 -0.28
C -2.95 1.15 0.94
H -3.76 -1.91 1.41
H 3.88 -0.94 -0.77
C 4.53 -0.11 -0.57
F -4.16 0.67 0.67
S -2.28 -2.25 -0.39
H -2.70 -0.08 -1.21
H -0.44 0.30 2.23
N -1.98 0.16 0.78
O 0.95 2.38 -0.72
O -2.43 -2.74 -1.73
C -0.52 -0.31 -1.05
H -0.21 -1.13 -1.70
C 0.29 -0.22 0.24
F -2.78 2.22 0.13
N 6.47 0.84 -0.32
H -0.46 0.63 -1.60
N 3.16 2.01 -0.46
H 3.28 2.99 -0.66
H -0.47 1.63 1.05
H 0.44 -1.22 0.62

Rotational constants (GHz): 0.487, 0.127, 0.108